**Calculated bond dissociation enthalpy by substituent (isolated molecules, 298.15 K, ±2 kJ/mol)**

substituent	molecule	product	bond dissociation enthalpy (kJ/mol)
trimethylsilyl	C[Si](C)(C)c1ccc(C2CC2)cc1	C[Si](C)(C)c1[c]cc(C2CC2)cc1 + [H]	464
cyclopropyl	c1cc(C2CC2)ccc1C1CC1	[c]1cc(C2CC2)ccc1C1CC1 + [H]	468
methoxy	(4-methoxyphenyl)cyclopropane (COc1ccc(C2CC2)cc1)	COc1[c]cc(C2CC2)cc1 + [H]	470
propynyl	CC#Cc1ccc(C2CC2)cc1	CC#Cc1[c]cc(C2CC2)cc1 + [H]	475
phenoxy	c1ccc(Oc2ccc(C3CC3)cc2)cc1	[c]1cc(C2CC2)ccc1Oc1ccccc1 + [H]	475
hydroxy	Oc1ccc(C2CC2)cc1	Oc1[c]cc(C2CC2)cc1 + [H]	473
tert-butyl	CC(C)(C)c1ccc(C2CC2)cc1	CC(C)(C)c1[c]cc(C2CC2)cc1 + [H]	465
azido	[N-]=[N+]=Nc1ccc(C2CC2)cc1	[N-]=[N+]=Nc1[c]cc(C2CC2)cc1 + [H]	475
dimethylamino	CN(C)c1ccc(C2CC2)cc1	CN(C)c1[c]cc(C2CC2)cc1 + [H]	464
formyl	O=Cc1ccc(C2CC2)cc1	O=Cc1[c]cc(C2CC2)cc1 + [H]	473
methylsulfinyl	CS(=O)c1ccc(C2CC2)cc1	CS(=O)c1[c]cc(C2CC2)cc1 + [H]	471
amino	(4-aminophenyl)cyclopropane (Nc1ccc(C2CC2)cc1)	Nc1[c]cc(C2CC2)cc1 + [H]	473
dimethylphosphoryl	CP(C)(=O)c1ccc(C2CC2)cc1	CP(C)(=O)c1[c]cc(C2CC2)cc1 + [H]	465
hydroperoxy	OOc1ccc(C2CC2)cc1	OOc1[c]cc(C2CC2)cc1 + [H]	479
carboxymethyl	O=C(O)Cc1ccc(C2CC2)cc1	O=C(O)Cc1[c]cc(C2CC2)cc1 + [H]	473
carbamoyl	NC(=O)c1ccc(C2CC2)cc1	NC(=O)c1[c]cc(C2CC2)cc1 + [H]	463

substituent	molecule	product	bond dissociation enthalpy (kJ/mol)
methoxy	COC(NC(=O)c1ccccc1)[N+](=O)[O-]	COC(NC(=O)c1cc[c]cc1)[N+](=O)[O-] + [H]	473
methylsulfonyl	CS(=O)(=O)C(NC(=O)c1ccccc1)[N+](=O)[O-]	CS(=O)(=O)C(NC(=O)c1cc[c]cc1)[N+](=O)[O-] + [H]	473
acetyl	CC(=O)C(NC(=O)c1ccccc1)[N+](=O)[O-]	CC(=O)C(NC(=O)c1cc[c]cc1)[N+](=O)[O-] + [H]	473
carbamoyl	NC(=O)C(NC(=O)c1ccccc1)[N+](=O)[O-]	NC(=O)C(NC(=O)c1cc[c]cc1)[N+](=O)[O-] + [H]	473
bromo	O=C(NC(Br)[N+](=O)[O-])c1ccccc1	O=C(NC(Br)[N+](=O)[O-])c1cc[c]cc1 + [H]	473
cyclopropyl	O=C(NC(C1CC1)[N+](=O)[O-])c1ccccc1	O=C(NC(C1CC1)[N+](=O)[O-])c1cc[c]cc1 + [H]	473
trifluoromethyl	O=C(NC([N+](=O)[O-])C(F)(F)F)c1ccccc1	O=C(NC([N+](=O)[O-])C(F)(F)F)c1cc[c]cc1 + [H]	473
nitro	O=C(NC([N+](=O)[O-])[N+](=O)[O-])c1ccccc1	O=C(NC([N+](=O)[O-])[N+](=O)[O-])c1cc[c]cc1 + [H]	474
methylthio	CSC(NC(=O)c1ccccc1)[N+](=O)[O-]	CSC(NC(=O)c1cc[c]cc1)[N+](=O)[O-] + [H]	473
cyano	N#CC(NC(=O)c1ccccc1)[N+](=O)[O-]	N#CC(NC(=O)c1cc[c]cc1)[N+](=O)[O-] + [H]	474
acetoxy	CC(=O)OC(NC(=O)c1ccccc1)[N+](=O)[O-]	CC(=O)OC(NC(=O)c1cc[c]cc1)[N+](=O)[O-] + [H]	473
mercapto	O=C(NC(S)[N+](=O)[O-])c1ccccc1	O=C(NC(S)[N+](=O)[O-])c1cc[c]cc1 + [H]	473
formyl	O=CC(NC(=O)c1ccccc1)[N+](=O)[O-]	O=CC(NC(=O)c1cc[c]cc1)[N+](=O)[O-] + [H]	473
ethynyl	C#CC(NC(=O)c1ccccc1)[N+](=O)[O-]	C#CC(NC(=O)c1cc[c]cc1)[N+](=O)[O-] + [H]	473
chloro	O=C(NC(Cl)[N+](=O)[O-])c1ccccc1	O=C(NC(Cl)[N+](=O)[O-])c1cc[c]cc1 + [H]	473
vinyl	C=CC(NC(=O)c1ccccc1)[N+](=O)[O-]	C=CC(NC(=O)c1cc[c]cc1)[N+](=O)[O-] + [H]	473
H	O=C(NC[N+](=O)[O-])c1ccccc1	O=C(NC[N+](=O)[O-])c1cc[c]cc1 + [H]	473
hydroxymethyl	O=C(NC(CO)[N+](=O)[O-])c1ccccc1	O=C(NC(CO)[N+](=O)[O-])c1cc[c]cc1 + [H]	473
aminomethyl	NCC(NC(=O)c1ccccc1)[N+](=O)[O-]	NCC(NC(=O)c1cc[c]cc1)[N+](=O)[O-] + [H]	472
hydroxy	O=C(NC(O)[N+](=O)[O-])c1ccccc1	O=C(NC(O)[N+](=O)[O-])c1cc[c]cc1 + [H]	473

substituent	molecule	product	bond dissociation enthalpy (kJ/mol)
ethyl	CCc1cc2ccc(F)cc2o1	CCc1cc2c[c]c(F)cc2o1 + [H]	484
acetoxy	CC(=O)Oc1cc2ccc(F)cc2o1	CC(=O)Oc1cc2c[c]c(F)cc2o1 + [H]	484
chloro	Fc1ccc2cc(Cl)oc2c1	Fc1[c]cc2cc(Cl)oc2c1 + [H]	484
phenyl	Fc1ccc2cc(-c3ccccc3)oc2c1	Fc1[c]cc2cc(-c3ccccc3)oc2c1 + [H]	484
H	Fc1ccc2ccoc2c1	Fc1[c]cc2ccoc2c1 + [H]	484
acetamido	CC(=O)Nc1cc2ccc(F)cc2o1	CC(=O)Nc1cc2c[c]c(F)cc2o1 + [H]	483
methyl	Cc1cc2ccc(F)cc2o1	Cc1cc2c[c]c(F)cc2o1 + [H]	484
trifluoromethyl	Fc1ccc2cc(C(F)(F)F)oc2c1	Fc1[c]cc2cc(C(F)(F)F)oc2c1 + [H]	485
methoxycarbonyl	COC(=O)c1cc2ccc(F)cc2o1	COC(=O)c1cc2c[c]c(F)cc2o1 + [H]	484
acetyl	CC(=O)c1cc2ccc(F)cc2o1	CC(=O)c1cc2c[c]c(F)cc2o1 + [H]	484
bromo	Fc1ccc2cc(Br)oc2c1	Fc1[c]cc2cc(Br)oc2c1 + [H]	484
tert-butyl	CC(C)(C)c1cc2ccc(F)cc2o1	CC(C)(C)c1cc2c[c]c(F)cc2o1 + [H]	483
cyclopropyl	Fc1ccc2cc(C3CC3)oc2c1	Fc1[c]cc2cc(C3CC3)oc2c1 + [H]	484
amino	Nc1cc2ccc(F)cc2o1	Nc1cc2c[c]c(F)cc2o1 + [H]	483
dimethylamino	CN(C)c1cc2ccc(F)cc2o1	CN(C)c1cc2c[c]c(F)cc2o1 + [H]	483
ethynyl	C#Cc1cc2ccc(F)cc2o1	C#Cc1cc2c[c]c(F)cc2o1 + [H]	484
carboxy	O=C(O)c1cc2ccc(F)cc2o1	O=C(O)c1cc2c[c]c(F)cc2o1 + [H]	485
cyano	N#Cc1cc2ccc(F)cc2o1	N#Cc1cc2c[c]c(F)cc2o1 + [H]	485
methylthio	CSc1cc2ccc(F)cc2o1	CSc1cc2c[c]c(F)cc2o1 + [H]	484
methylsulfonyl	CS(=O)(=O)c1cc2ccc(F)cc2o1	CS(=O)(=O)c1cc2c[c]c(F)cc2o1 + [H]	485